Relaxed molecules, calculated positions (Å). Atoms in no particular order

Positions:
N1 0.206 -0.383 1.481
H2 0.676 -1.937 -1.666
H3 1.588 -0.894 -0.052
C4 1.137 0.011 2.526
H5 0.659 -0.104 3.496
N6 1.181 3.072 -1.561
N7 -0.187 -0.254 -0.873
C8 -0.159 -1.236 -1.806
H9 -1.336 1.178 0.056
H10 -0.687 -1.881 2.621
H11 -0.980 1.264 -2.987
H12 1.413 1.056 2.397
H13 0.649 -2.459 1.603
C14 -0.204 -1.766 1.652
C15 -1.039 1.762 -2.020
H16 1.248 0.829 0.173
C17 0.196 2.512 -1.789
H18 -1.874 2.460 -2.046
H19 2.055 -0.595 2.521
O20 -0.966 -1.339 -2.711
C21 -1.263 0.716 -0.925
H22 -0.920 -2.041 0.880
C23 0.797 -0.163 0.178
H24 -2.193 0.193 -1.143

Bonds of each atom but hydrogen, with their lengths:
N1: C4 1.454, C14 1.453, C23 1.448
C4: N1 1.454, H5 1.087, H12 1.089, H19 1.100
N6: C17 1.156
N7: C8 1.355, C21 1.450, C23 1.443
C8: H2 1.099, N7 1.355, O20 1.217
C14: N1 1.453, H10 1.089, H13 1.100, H22 1.088
C15: H11 1.089, C17 1.463, H18 1.089, C21 1.531
C17: N6 1.156, C15 1.463
O20: C8 1.217
C21: N7 1.450, H9 1.087, C15 1.531, H24 1.089
C23: N1 1.448, H3 1.101, N7 1.443, H16 1.090

Double bond: C8=O20
Triple bond: N6#C17

SMILES: CN(C)CN(C=O)CCC#N

Atoms in the order of the SMILES: C14, N1, C4, C23, N7, C8, O20, C21, C15, C17, N6

---

Positions:
C1 -0.233 -0.155 1.651
C2 0.033 0.689 0.569
C3 1.086 -1.900 0.665
O4 -2.037 2.435 -0.467
F5 0.863 -4.120 -0.070
H6 -1.187 2.777 1.839
H7 0.079 -2.085 2.549
C8 0.843 0.205 -0.468
H9 0.315 3.357 0.033
C10 -2.054 1.799 -1.718
H11 1.057 0.835 -1.321
H12 -1.047 3.081 -2.754
H13 -2.995 2.069 -2.195
H14 1.990 -1.445 -1.229
Si15 -0.703 2.399 0.502
C16 1.366 -1.080 -0.425
F17 2.860 -3.368 0.185
C18 0.288 -1.443 1.705
H19 -0.852 0.193 2.468
O20 -0.953 2.158 -2.508
H21 -1.986 0.719 -1.598
C22 1.618 -3.302 0.678
F23 1.651 -3.819 1.910

Bonds of each atom but hydrogen, with their lengths:
C1: C2 1.398, C18 1.390, H19 1.082
C2: C1 1.398, C8 1.402, Si15 1.863
C3: C16 1.392, C18 1.388, C22 1.500
O4: C10 1.403, Si15 1.649
F5: C22 1.341
C8: C2 1.402, H11 1.082, C16 1.388
C10: O4 1.403, H13 1.089, O20 1.402, H21 1.089
Si15: C2 1.863, O4 1.649, H6 1.471, H9 1.474
C16: C3 1.392, C8 1.388, H14 1.081
F17: C22 1.338
C18: C1 1.390, C3 1.388, H7 1.081
O20: C10 1.402, H12 0.960
C22: C3 1.500, F5 1.341, F17 1.338, F23 1.336
F23: C22 1.336

Aromatic bonds: C1:C2, C1:C18, C2:C8, C3:C16, C3:C18, C8:C16

SMILES: OCO[SiH2]c1ccc(C(F)(F)F)cc1

Atoms in the order of the SMILES: O20, C10, O4, Si15, C2, C8, C16, C3, C22, F23, F5, F17, C18, C1

---

Positions:
C1 2.213 -1.054 3.787
C2 -3.169 -1.101 -1.899
C3 1.454 0.087 1.275
C4 4.110 -0.918 1.660
H5 1.170 -1.204 4.058
H6 2.525 -0.057 4.097
H7 -0.658 2.872 -0.360
C8 -0.324 0.755 -0.241
H9 -2.910 1.518 -4.026
P10 2.380 -1.278 2.007
C11 0.449 -0.239 0.369
H12 -4.429 -0.199 -4.774
H13 -1.112 2.102 -2.467
H14 2.490 1.695 2.279
H15 4.268 -0.977 0.586
O16 1.931 -2.598 1.523
C17 -1.695 1.209 -2.287
C18 -3.457 -0.285 -2.995
H19 2.824 -1.800 4.295
H20 0.292 -1.284 0.133
C21 -0.056 2.088 0.078
C22 -1.398 0.399 -1.189
H23 -3.749 -1.999 -1.734
H24 -1.963 -1.404 -0.167
C25 -2.705 0.877 -3.177
N26 -4.514 -0.592 -3.852
H27 4.392 0.074 2.010
C28 0.954 2.422 0.975
C29 -2.155 -0.763 -1.016
H30 4.731 -1.666 2.152
H31 1.139 3.460 1.211
H32 -4.742 -1.572 -3.892
C33 1.711 1.426 1.578

Bonds of each atom but hydrogen, with their lengths:
C1: H5 1.088, H6 1.090, P10 1.802, H19 1.090
C2: C18 1.396, H23 1.082, C29 1.386
C3: P10 1.805, C11 1.392, C33 1.397
C4: P10 1.801, H15 1.087, H27 1.089, H30 1.090
C8: C11 1.399, C21 1.397, C22 1.476
P10: C1 1.802, C3 1.805, C4 1.801, O16 1.476
C11: C3 1.392, C8 1.399, H20 1.083
O16: P10 1.476
C17: H13 1.082, C22 1.396, C25 1.387
C18: C2 1.396, C25 1.396, N26 1.395
C21: H7 1.081, C8 1.397, C28 1.391
C22: C8 1.476, C17 1.396, C29 1.398
C25: H9 1.083, C17 1.387, C18 1.396
N26: H12 1.006, C18 1.395, H32 1.007
C28: C21 1.391, H31 1.080, C33 1.389
C29: C2 1.386, C22 1.398, H24 1.081
C33: C3 1.397, H14 1.082, C28 1.389

Double bond: P10=O16
Aromatic bonds: C2:C18, C2:C29, C3:C11, C3:C33, C8:C11, C8:C21, C17:C22, C17:C25, C18:C25, C21:C28, C22:C29, C28:C33

SMILES: CP(C)(=O)c1cccc(-c2ccc(N)cc2)c1

Atoms in the order of the SMILES: C4, P10, C1, O16, C3, C33, C28, C21, C8, C22, C17, C25, C18, N26, C2, C29, C11